Interaction energies of N[C@@H]1CS1 and fluoroform (FC(F)F), S···C (calculated, isolated molecules, molecules kept rigid in the shapes that they have in contact, zero with the same shapes far apart, ±0.4 kJ/mol):

| distance (Å) | interaction energy (kJ/mol) |
| --- | --- |
| 3.22 | -10.2 |
| 3.42 | -17.4 |
| 3.62 | -19.0 |
| 3.82 | -18.1 |
| 4.02 | -16.0 |
| 4.32 | -12.5 |
| 4.62 | -9.4 |
| 5.12 | -5.7 |
| 5.62 | -3.5 |
| 6.62 | -1.4 |
| 7.62 | -0.6 |
| 9.62 | -0.2 |